Conformers (computed, gas phase, atoms numbered as in the SMILES, hydrogens last, machine-learned potential, ±0.4 kJ/mol)

CC(=O)[C@H]1[C@@H](COc2cnccn2)C[C@H]2CCSC[C@]21Cl

conformer: shape | energy above the lowest (kJ/mol)
1: C1-C2-C4-C5 106°; C4-C5-C6-O7 -67°; C5-C6-O7-C8 -79°; C6-O7-C8-C9 176°; C14 on C15 axial; Cl21 on C20 axial; C4 on C20 equatorial | 0.00
2: C1-C2-C4-C5 130°; C4-C5-C6-O7 -178°; C5-C6-O7-C8 180°; C6-O7-C8-C9 180°; C14 on C15 axial; Cl21 on C20 axial; C4 on C20 equatorial | 2.66
3: C1-C2-C4-C5 116°; C4-C5-C6-O7 -59°; C5-C6-O7-C8 179°; C6-O7-C8-C9 -179° | 3.71
4: C1-C2-C4-C5 120°; C4-C5-C6-O7 -54°; C5-C6-O7-C8 -80°; C6-O7-C8-C9 178° | 4.24

CC(=O)N/C(Cc1ccc(Cl)cc1)=N/O

1: C1-C2-N4-C5 179°; C2-N4-C5-C6 -26°; N4-C5-C6-C7 -68°; C5-C6-C7-C8 114°; C5-N14-O15-H26 176° | 0.00
2: C1-C2-N4-C5 -176°; C2-N4-C5-C6 -27°; N4-C5-C6-C7 -69°; C5-C6-C7-C8 -66°; C5-N14-O15-H26 177° | 0.27
3: C1-C2-N4-C5 -176°; C2-N4-C5-C6 -28°; N4-C5-C6-C7 -70°; C5-C6-C7-C8 -71°; C5-N14-O15-H26 177° | 0.32
4: C1-C2-N4-C5 6°; C2-N4-C5-C6 -178°; N4-C5-C6-C7 -73°; C5-C6-C7-C8 -64°; C5-N14-O15-H26 177° | 11.52